## Bond lengths and angles of CCc1cc(N)on1 (calculated, isolated molecules, atoms numbered as in the SMILES, hydrogens last)

bond: length (Å)
- C1-C2: 1.526
- C2-C3: 1.492
- C3:C4: 1.422
- C4:C5: 1.360
- C5-N6: 1.374
- C5:O7: 1.335
- O7:N8: 1.415
- N8:C3: 1.308

angle: value (degrees)
- C1-C2-C3: 112.1
- C2-C3-C4: 128.1
- C2-C3-N8: 119.6
- C4-C3-N8: 112.3
- C3-C4-C5: 103.2
- C4-C5-N6: 133.5
- C4-C5-O7: 110.8
- N6-C5-O7: 115.6
- C5-O7-N8: 108.5
- O7-N8-C3: 105.2